# Proton affinities of FC1COC(C2CC2)C1 (calculated, isolated molecules, 298.15 K, from a machine-learned potential, ±0.02 eV)

| ion formed | atom | proton affinity (eV) |
| --- | --- | --- |
| FC1C[OH+]C(C2CC2)C1 | O | 8.671 |